Computed vibrations (gas phase, harmonic):

**CCc1cccnc1NO, C7H10N2O**

Vibrational wavenumbers, cm⁻¹: 78, 135, 164, 186, 249, 276, 306, 370, 426, 483, 500, 547, 584, 622, 694, 761, 792, 810, 823, 909, 959, 985, 1000, 1052, 1077, 1098, 1112, 1139, 1191, 1282, 1305, 1309, 1348, 1386, 1404, 1420, 1478, 1487, 1496, 1510, 1517, 1561, 1635, 1650, 3005, 3044, 3051, 3118, 3127, 3188, 3198, 3219, 3526, 3545
Zero-point energy: 104.6 kcal/mol
Entropy at 298.15 K (vibrations below 60 cm^-1 counted as 60): 391.6 J/(mol K)
Rotational constants (GHz): 1.784, 1.220, 0.732

**CCc1ccnc(N)c1O[C@]1(CCO)OC[C@H]([P@](C)CC=O)CS1, C16H25N2O4PS**

Vibrational wavenumbers, cm⁻¹: 19, 30, 43, 50, 62, 71, 79, 91, 101, 116, 128, 147, 157, 159, 188, 194, 207, 210, 226, 230, 238, 247, 274, 278, 310, 336, 345, 354, 371, 389, 423, 448, 453, 474, 479, 503, 531, 552, 568, 576, 585, 587, 612, 660, 665, 677, 688, 718, 723, 756, 769, 790, 805, 828, 836, 879, 880, 902, 906, 924, 944, 948, 953, 962, 963, 978, 1022, 1024, 1035, 1053, 1084, 1085, 1107, 1113, 1115, 1128, 1164, 1165, 1192, 1195, 1212, 1238, 1241, 1262, 1274, 1278, 1290, 1303, 1313, 1314, 1334, 1344, 1347, 1369, 1379, 1387, 1402, 1414, 1415, 1428, 1453, 1465, 1466, 1468, 1478, 1492, 1493, 1502, 1509, 1512, 1517, 1524, 1604, 1638, 1660, 1767, 2935, 2991, 3008, 3032, 3039, 3053, 3058, 3059, 3063, 3065, 3076, 3098, 3104, 3112, 3116, 3117, 3123, 3123, 3128, 3144, 3171, 3195, 3571, 3689, 3793
Zero-point energy: 253.1 kcal/mol
Entropy at 298.15 K (vibrations below 60 cm^-1 counted as 60): 712.5 J/(mol K)
Rotational constants (GHz): 0.301, 0.165, 0.142

**CCc1ccnc(N)c1O[C@]1(CCO)OC[C@H]([P@@](C)CC=O)CS1, C16H25N2O4PS**

Vibrational wavenumbers, cm⁻¹: 17, 29, 34, 44, 51, 70, 79, 93, 99, 115, 121, 139, 146, 173, 180, 202, 210, 228, 234, 244, 256, 262, 274, 282, 321, 330, 339, 355, 366, 389, 421, 434, 452, 458, 478, 487, 499, 512, 524, 529, 545, 591, 594, 633, 658, 666, 701, 719, 746, 792, 807, 810, 811, 829, 858, 861, 872, 890, 899, 914, 923, 953, 957, 976, 981, 986, 1023, 1044, 1050, 1050, 1086, 1091, 1106, 1113, 1117, 1124, 1156, 1177, 1186, 1208, 1219, 1222, 1230, 1245, 1269, 1278, 1293, 1300, 1322, 1324, 1337, 1355, 1369, 1372, 1386, 1404, 1408, 1427, 1430, 1437, 1458, 1470, 1471, 1475, 1483, 1489, 1500, 1503, 1510, 1513, 1514, 1520, 1606, 1633, 1658, 1766, 2933, 3027, 3034, 3035, 3049, 3052, 3052, 3054, 3060, 3076, 3101, 3109, 3110, 3115, 3116, 3119, 3121, 3123, 3127, 3151, 3174, 3196, 3562, 3694, 3789
Zero-point energy: 253.3 kcal/mol
Entropy at 298.15 K (vibrations below 60 cm^-1 counted as 60): 714.6 J/(mol K)
Rotational constants (GHz): 0.293, 0.151, 0.123

**CCc1ccnc(N)c1O[C@]1(CCO)OC[C@@H]([P@](C)CC=O)CS1, C16H25N2O4PS**

Vibrational wavenumbers, cm⁻¹: 20, 24, 33, 47, 59, 64, 71, 80, 97, 110, 119, 128, 154, 173, 191, 200, 207, 215, 225, 256, 263, 270, 278, 306, 319, 324, 336, 344, 360, 372, 429, 446, 453, 489, 493, 500, 502, 528, 535, 559, 571, 582, 623, 638, 652, 662, 697, 716, 733, 744, 786, 802, 828, 835, 840, 875, 878, 908, 915, 916, 948, 956, 974, 977, 980, 992, 1025, 1034, 1038, 1056, 1072, 1091, 1099, 1112, 1118, 1121, 1155, 1167, 1185, 1192, 1214, 1216, 1238, 1253, 1268, 1272, 1279, 1297, 1312, 1316, 1329, 1348, 1354, 1370, 1383, 1398, 1408, 1410, 1421, 1443, 1452, 1467, 1473, 1474, 1484, 1490, 1498, 1504, 1505, 1512, 1518, 1520, 1609, 1636, 1661, 1758, 2934, 3029, 3038, 3040, 3047, 3049, 3051, 3057, 3059, 3067, 3100, 3103, 3111, 3117, 3119, 3119, 3121, 3124, 3125, 3127, 3171, 3197, 3566, 3690, 3816
Zero-point energy: 253.2 kcal/mol
Entropy at 298.15 K (vibrations below 60 cm^-1 counted as 60): 716.5 J/(mol K)
Rotational constants (GHz): 0.298, 0.151, 0.124

**CCc1ccnc(N)c1O[C@]1(CCO)OC[C@@H]([P@@](C)CC=O)CS1, C16H25N2O4PS**

Vibrational wavenumbers, cm⁻¹: 24, 32, 40, 43, 53, 62, 73, 79, 106, 127, 133, 146, 160, 175, 185, 186, 196, 202, 225, 238, 263, 266, 284, 287, 309, 316, 322, 342, 362, 376, 399, 411, 451, 476, 490, 498, 507, 522, 545, 562, 597, 604, 625, 639, 663, 675, 700, 721, 737, 751, 785, 806, 817, 828, 835, 856, 891, 906, 918, 925, 949, 949, 966, 976, 977, 997, 1020, 1025, 1038, 1055, 1073, 1089, 1106, 1111, 1117, 1120, 1162, 1176, 1190, 1200, 1216, 1220, 1233, 1242, 1266, 1272, 1290, 1298, 1312, 1314, 1329, 1333, 1335, 1349, 1367, 1396, 1403, 1410, 1421, 1441, 1458, 1460, 1466, 1468, 1472, 1488, 1498, 1504, 1510, 1512, 1518, 1525, 1605, 1640, 1667, 1747, 3012, 3027, 3028, 3039, 3040, 3052, 3054, 3061, 3064, 3071, 3081, 3111, 3115, 3119, 3120, 3122, 3124, 3127, 3133, 3133, 3171, 3196, 3550, 3669, 3843
Zero-point energy: 253.2 kcal/mol
Entropy at 298.15 K (vibrations below 60 cm^-1 counted as 60): 715.0 J/(mol K)
Rotational constants (GHz): 0.309, 0.155, 0.152

**CCc1ccnc(NC(=O)[C@]23CCC[C@H](C)C[C@H]2C[C@H]3OC)n1, C18H27N3O2**

Vibrational wavenumbers, cm⁻¹: 13, 24, 38, 50, 57, 83, 96, 103, 129, 146, 160, 170, 189, 198, 208, 229, 232, 247, 269, 284, 294, 299, 328, 349, 377, 400, 418, 441, 451, 469, 482, 528, 556, 568, 613, 643, 646, 663, 697, 736, 761, 774, 780, 811, 832, 847, 856, 874, 891, 901, 929, 930, 950, 987, 993, 1003, 1004, 1006, 1019, 1029, 1053, 1072, 1082, 1103, 1104, 1109, 1110, 1124, 1131, 1149, 1169, 1189, 1192, 1196, 1216, 1224, 1234, 1244, 1254, 1263, 1274, 1285, 1290, 1294, 1308, 1331, 1345, 1358, 1361, 1367, 1374, 1383, 1394, 1395, 1406, 1407, 1420, 1425, 1432, 1475, 1478, 1482, 1483, 1486, 1490, 1500, 1500, 1503, 1511, 1512, 1516, 1516, 1522, 1558, 1615, 1633, 1783, 2981, 2998, 3002, 3007, 3018, 3028, 3031, 3041, 3043, 3046, 3048, 3054, 3054, 3063, 3072, 3082, 3086, 3088, 3095, 3118, 3123, 3126, 3137, 3144, 3174, 3229, 3584
Zero-point energy: 273.3 kcal/mol
Entropy at 298.15 K (vibrations below 60 cm^-1 counted as 60): 654.5 J/(mol K)
Rotational constants (GHz): 0.446, 0.144, 0.122